Computed reaction thermochemistry (isolated molecules, 298.15 K, ±3 kJ/mol)

reaction	reaction enthalpy (kJ/mol)	Gibbs energy of reaction (kJ/mol)
COCC(=O)N(C)CS + chlorine, ClCl ⇌ COC(Cl)C(=O)N(C)CS + hydrogen chloride, Cl	-130.7	-127.5
COCC(=O)N(C)CS + methane, C ⇌ CCOC + CN(C=O)CS	17.6	8.0
C#CCC(C=O)CF + methanol, CO ⇌ C#CCC(CF)C(O)OC	-58.0	-2.0
C#CCC(C=O)CF + hydrogen cyanide, C#N ⇌ C#CCC(CF)C(O)C#N	-61.2	-12.2
O=C1OCCC1Cl + chlorine, ClCl ⇌ O=C1OCC(Cl)C1Cl + hydrogen chloride, Cl	-114.5	-112.2
O=C1OCCC1Cl ⇌ O=C1C=CCO1 + hydrogen chloride, Cl	32.0	-12.3
CC1CC(=O)N(CO)C1 ⇌ CC1CC(=O)N(C=O)C1 + hydrogen, [H][H]	36.4	1.3
CC1CC(=O)N(CO)C1 + chlorine, ClCl ⇌ O=C1CC(CCl)CN1CO + hydrogen chloride, Cl	-118.3	-116.1